# Heats of reaction (calculated, isolated molecules, 298.15 K, machine-learned potential, ±0.04 eV)

{"reaction": "C#Cc1cccc2cc(C#N)[nH]c12 + O[N+](=O)[O-] ⇌ C#Cc1c([N+](=O)[O-])ccc2cc(C#N)[nH]c12 + O", "type": "nitration of the aromatic ring with nitric acid", "reaction_enthalpy_ev": -1.105, "delta_g_ev": -1.039}